Reaction enthalpies from bond strengths (computed, isolated molecules, 298.15 K, bond dissociation enthalpies in kJ/mol, from a machine-learned potential, ±2 kJ/mol):

NCCC(=O)C=CCO + Cl (hydrogen chloride) → NCCC(=O)C=CCl + CO (methanol); broken C-C in NCCC(=O)C=CCO 408.8, Cl-H in Cl (hydrogen chloride) 431.1; formed C-Cl in NCCC(=O)C=CCl 394.7, C-H in CO (methanol) 401.6; ΔH 839.9 - 796.3 = 43.6 kJ/mol